Effects of one substituent, calculated (isolated molecules, 298.15 K, from a machine-learned potential, ±0.5 kcal/mol)

**Bond dissociation enthalpy**

{"substituent": "H", "molecule": "CC(=O)OC(=O)CC(C)C", "product": "CC(=O)OC(=O)[CH]C(C)C + [H]", "bond_dissociation_enthalpy_kcal_per_mol": 93.2}
{"substituent": "carbamoyl", "molecule": "CC(C)CC(=O)OC(=O)CC(N)=O", "product": "CC(C)[CH]C(=O)OC(=O)CC(N)=O + [H]", "bond_dissociation_enthalpy_kcal_per_mol": 93.4}
{"substituent": "isopropyl", "molecule": "CC(C)CC(=O)OC(=O)CC(C)C", "product": "CC(C)[CH]C(=O)OC(=O)CC(C)C + [H]", "bond_dissociation_enthalpy_kcal_per_mol": 93.5}
{"substituent": "silyl", "molecule": "CC(C)CC(=O)OC(=O)C[SiH3]", "product": "CC(C)[CH]C(=O)OC(=O)C[SiH3] + [H]", "bond_dissociation_enthalpy_kcal_per_mol": 94.0}
{"substituent": "4-aminophenyl", "molecule": "CC(C)CC(=O)OC(=O)Cc1ccc(N)cc1", "product": "CC(C)[CH]C(=O)OC(=O)Cc1ccc(N)cc1 + [H]", "bond_dissociation_enthalpy_kcal_per_mol": 94.0}
{"substituent": "4-methylphenyl", "molecule": "Cc1ccc(CC(=O)OC(=O)CC(C)C)cc1", "product": "Cc1ccc(CC(=O)OC(=O)[CH]C(C)C)cc1 + [H]", "bond_dissociation_enthalpy_kcal_per_mol": 94.2}

{"substituent": "isopropyl", "molecule": "CC(C)CNC(=O)OCN(C)C", "product": "CC(C)C[N]C(=O)OCN(C)C + [H]", "bond_dissociation_enthalpy_kcal_per_mol": 106.8}
{"substituent": "tert-butyl", "molecule": "CN(C)COC(=O)NCC(C)(C)C", "product": "CN(C)COC(=O)[N]CC(C)(C)C + [H]", "bond_dissociation_enthalpy_kcal_per_mol": 107.1}
{"substituent": "cyclopropyl", "molecule": "CN(C)COC(=O)NCC1CC1", "product": "CN(C)COC(=O)[N]CC1CC1 + [H]", "bond_dissociation_enthalpy_kcal_per_mol": 107.5}
{"substituent": "amino", "molecule": "CN(C)COC(=O)NCN", "product": "CN(C)COC(=O)[N]CN + [H]", "bond_dissociation_enthalpy_kcal_per_mol": 108.2}
{"substituent": "vinyl", "molecule": "C=CCNC(=O)OCN(C)C", "product": "C=CC[N]C(=O)OCN(C)C + [H]", "bond_dissociation_enthalpy_kcal_per_mol": 108.2}
{"substituent": "hydroxy", "molecule": "CN(C)COC(=O)NCO", "product": "CN(C)COC(=O)[N]CO + [H]", "bond_dissociation_enthalpy_kcal_per_mol": 108.7}
{"substituent": "acetyl", "molecule": "CC(=O)CNC(=O)OCN(C)C", "product": "CC(=O)C[N]C(=O)OCN(C)C + [H]", "bond_dissociation_enthalpy_kcal_per_mol": 108.7}
{"substituent": "cyano", "molecule": "CN(C)COC(=O)NCC#N", "product": "CN(C)COC(=O)[N]CC#N + [H]", "bond_dissociation_enthalpy_kcal_per_mol": 109.4}
{"substituent": "trifluoromethyl", "molecule": "CN(C)COC(=O)NCC(F)(F)F", "product": "CN(C)COC(=O)[N]CC(F)(F)F + [H]", "bond_dissociation_enthalpy_kcal_per_mol": 109.7}
{"substituent": "fluoro", "molecule": "CN(C)COC(=O)NCF", "product": "CN(C)COC(=O)[N]CF + [H]", "bond_dissociation_enthalpy_kcal_per_mol": 110.3}
{"substituent": "acetamido", "molecule": "CC(=O)NCNC(=O)OCN(C)C", "product": "CC(=O)NC[N]C(=O)OCN(C)C + [H]", "bond_dissociation_enthalpy_kcal_per_mol": 110.8}
{"substituent": "acetoxy", "molecule": "CC(=O)OCNC(=O)OCN(C)C", "product": "CC(=O)OC[N]C(=O)OCN(C)C + [H]", "bond_dissociation_enthalpy_kcal_per_mol": 112.1}

**Deprotonation enthalpy**

{"substituent": "cyano", "molecule": "CCC(N)C#N", "product": "CCC([NH-])C#N", "deprotonation_enthalpy_kcal_per_mol": 378.4}
{"substituent": "carbamoyl", "molecule": "CCC(N)C(N)=O", "product": "CCC([NH-])C(N)=O", "deprotonation_enthalpy_kcal_per_mol": 378.8}
{"substituent": "4-pyridyl", "molecule": "CCC(N)c1ccncc1", "product": "CCC([NH-])c1ccncc1", "deprotonation_enthalpy_kcal_per_mol": 382.8}
{"substituent": "hydroxy", "molecule": "CCC(N)O", "product": "CCC([NH-])O", "deprotonation_enthalpy_kcal_per_mol": 383.1}
{"substituent": "trimethylsilyl", "molecule": "CCC(N)[Si](C)(C)C", "product": "CCC([NH-])[Si](C)(C)C", "deprotonation_enthalpy_kcal_per_mol": 388.6}
{"substituent": "propargyl", "molecule": "C#CCC(N)CC", "product": "C#CCC([NH-])CC", "deprotonation_enthalpy_kcal_per_mol": 389.9}
{"substituent": "methoxymethyl", "molecule": "CCC(N)COC", "product": "CCC([NH-])COC", "deprotonation_enthalpy_kcal_per_mol": 392.9}
{"substituent": "methyl", "molecule": "CCC(C)N", "product": "CCC(C)[NH-]", "deprotonation_enthalpy_kcal_per_mol": 394.2}
{"substituent": "H", "molecule": "CCCN", "product": "CCC[NH-]", "deprotonation_enthalpy_kcal_per_mol": 397.2}